Relaxed molecules, calculated positions (Å). Atoms in the order of the SMILES, hydrogens last

# C=C/C=C\c1ccc(C(F)(F)F)cc1

Bonds of each atom but hydrogen, with their lengths:
C1: C2 1.339, H15 1.080, H16 1.081
C2: C1 1.339, C3 1.453, H17 1.083
C3: C2 1.453, C4 1.346, H18 1.084
C4: C3 1.346, C5 1.470, H19 1.084
C5: C4 1.470, C6 1.399, C14 1.397
C6: C5 1.399, C7 1.387, H20 1.080
C7: C6 1.387, C8 1.392, H21 1.080
C8: C7 1.392, C9 1.498, C13 1.389
C9: C8 1.498, F10 1.337, F11 1.339, F12 1.342
F10: C9 1.337
F11: C9 1.339
F12: C9 1.342
C13: C8 1.389, C14 1.387, H22 1.080
C14: C5 1.397, C13 1.387, H23 1.082

Angles: C1–C2–C3 122°, C2–C3–C4 127°, C3–C4–C5 127°, C4–C5–C6 122°, C4–C5–C14 119°, C6–C5–C14 118°, C5–C6–C7 121°, C6–C7–C8 120°, C7–C8–C9 119°, C7–C8–C13 120°, C9–C8–C13 121°, C8–C9–F10 112°, C8–C9–F11 112°, C8–C9–F12 112°, F10–C9–F11 107°, F10–C9–F12 107°, F11–C9–F12 107°, C8–C13–C14 120°, C5–C14–C13 121°

Positions:
C1 1.920 1.392 -3.566
C2 1.183 0.846 -2.590
C3 0.506 -0.430 -2.744
C4 -0.183 -1.099 -1.801
C5 -0.335 -0.729 -0.386
C6 0.729 -0.234 0.376
C7 0.553 0.094 1.712
C8 -0.693 -0.077 2.309
C9 -0.875 0.320 3.742
F10 -1.968 -0.225 4.285
F11 0.170 -0.047 4.494
F12 -0.994 1.650 3.875
C13 -1.756 -0.587 1.574
C14 -1.570 -0.918 0.240
H15 2.396 2.353 -3.440
H16 2.061 0.884 -4.510
H17 1.056 1.382 -1.658
H18 0.533 -0.857 -3.740
H19 -0.710 -1.996 -2.106
H20 1.706 -0.134 -0.073
H21 1.383 0.466 2.295
H22 -2.718 -0.732 2.043
H23 -2.396 -1.322 -0.331

# CC(=O)OCSSCCCO

Bonds of each atom but hydrogen, with their lengths:
C1: C2 1.496, H12 1.090, H13 1.086, H14 1.084
C2: C1 1.496, O3 1.208, O4 1.343
O3: C2 1.208
O4: C2 1.343, C5 1.434
C5: O4 1.434, S6 1.801, H15 1.087, H16 1.085
S6: C5 1.801, S7 2.032
S7: S6 2.032, C8 1.821
C8: S7 1.821, C9 1.522, H17 1.087, H18 1.088
C9: C8 1.522, C10 1.523, H19 1.092, H20 1.093
C10: C9 1.523, O11 1.417, H21 1.091, H22 1.091
O11: C10 1.417, H23 0.962

Angles: C1–C2–O3 125°, C1–C2–O4 112°, O3–C2–O4 124°, C2–O4–C5 117°, O4–C5–S6 113°, C5–S6–S7 104°, S6–S7–C8 103°, S7–C8–C9 109°, C8–C9–C10 113°, C9–C10–O11 111°

Positions:
C1 1.932 1.125 -1.742
C2 1.649 -0.163 -1.035
O3 1.725 -0.322 0.160
O4 1.261 -1.123 -1.890
C5 0.851 -2.372 -1.318
S6 -0.938 -2.563 -1.246
S7 -1.453 -1.757 0.547
C8 -1.784 -0.013 0.142
C9 -2.005 0.767 1.430
C10 -0.735 0.962 2.247
O11 0.237 1.697 1.523
H12 1.038 1.745 -1.672
H13 2.740 1.643 -1.234
H14 2.166 0.961 -2.788
H15 1.210 -3.139 -1.999
H16 1.275 -2.487 -0.326
H17 -0.932 0.392 -0.399
H18 -2.661 0.023 -0.501
H19 -2.397 1.751 1.164
H20 -2.761 0.274 2.046
H21 -0.977 1.528 3.148
H22 -0.330 -0.002 2.558
H23 0.888 1.075 1.183

# FC(F)(F)[C@@H]1O[C@@H]1S

Bonds of each atom but hydrogen, with their lengths:
F1: C2 1.337
C2: F1 1.337, F3 1.335, F4 1.327, C5 1.505
F3: C2 1.335
F4: C2 1.327
C5: C2 1.505, O6 1.417, C7 1.461, H9 1.084
O6: C5 1.417, C7 1.430
C7: C5 1.461, O6 1.430, S8 1.779, H10 1.082
S8: C7 1.779, H11 1.336

Angles: F1–C2–F3 108°, F1–C2–F4 108°, F1–C2–C5 109°, F3–C2–F4 108°, F3–C2–C5 110°, F4–C2–C5 113°, C2–C5–O6 117°, C2–C5–C7 124°, O6–C5–C7 60°, C5–O6–C7 62°, C5–C7–O6 59°, C5–C7–S8 124°, O6–C7–S8 120°

Positions:
F1 0.628 -2.113 -0.639
C2 -0.318 -1.189 -0.838
F3 -1.445 -1.830 -1.155
F4 0.037 -0.450 -1.881
C5 -0.512 -0.390 0.422
O6 -1.171 0.857 0.285
C7 0.195 0.856 0.708
S8 1.448 1.554 -0.344
H9 -0.840 -1.015 1.245
H10 0.327 1.104 1.753
H11 1.650 2.614 0.444

# COCC(=S)OCC=O

Bonds of each atom but hydrogen, with their lengths:
C1: O2 1.413, H10 1.094, H11 1.085, H12 1.093
O2: C1 1.413, C3 1.397
C3: O2 1.397, C4 1.519, H13 1.093, H14 1.090
C4: C3 1.519, S5 1.627, O6 1.330
S5: C4 1.627
O6: C4 1.330, C7 1.428
C7: O6 1.428, C8 1.514, H15 1.089, H16 1.088
C8: C7 1.514, O9 1.202, H17 1.104
O9: C8 1.202

Angles: C1–O2–C3 112°, O2–C3–C4 115°, C3–C4–S5 123°, C3–C4–O6 111°, S5–C4–O6 126°, C4–O6–C7 117°, O6–C7–C8 112°, C7–C8–O9 122°

Positions:
C1 -1.293 1.864 -1.381
O2 -1.750 0.536 -1.227
C3 -0.750 -0.399 -1.504
C4 0.359 -0.463 -0.468
S5 1.880 -0.920 -0.821
O6 -0.101 -0.153 0.741
C7 0.825 -0.203 1.827
C8 1.207 -1.627 2.171
O9 2.038 -1.877 3.003
H10 -0.919 2.032 -2.395
H11 -2.142 2.514 -1.197
H12 -0.501 2.099 -0.666
H13 -0.281 -0.223 -2.476
H14 -1.227 -1.379 -1.524
H15 1.721 0.374 1.605
H16 0.294 0.235 2.669
H17 0.641 -2.415 1.645